# Conformers, calculated (isolated molecules, atoms numbered as in the SMILES, hydrogens last, from a machine-learned potential, ±0.4 kJ/mol)

## O/N=C/C=C\Oc1ccccc1

conformer: shape | relative energy (kJ/mol)
1: H13-O1-N2-C3 180°; N2-C3-C4-C5 178°; C4-C5-O6-C7 155°; C5-O6-C7-C8 -30° | 0.00
2: H13-O1-N2-C3 -180°; N2-C3-C4-C5 -4°; C4-C5-O6-C7 -161°; C5-O6-C7-C8 -148° | 17.23

## O/N=C\C=C\Oc1ccccc1

1: H13-O1-N2-C3 180°; N2-C3-C4-C5 -180°; C4-C5-O6-C7 -160°; C5-O6-C7-C8 -148° | 0.00
2: H13-O1-N2-C3 179°; N2-C3-C4-C5 -180°; C4-C5-O6-C7 1°; C5-O6-C7-C8 -94° | 0.12
3: H13-O1-N2-C3 179°; N2-C3-C4-C5 5°; C4-C5-O6-C7 161°; C5-O6-C7-C8 -31° | 5.19
4: H13-O1-N2-C3 179°; N2-C3-C4-C5 1°; C4-C5-O6-C7 2°; C5-O6-C7-C8 86° | 8.51

## CS(=O)(=O)CC(=O)OCF

1: C1-S2-C5-C6 72°; S2-C5-C6-O7 -70°; C5-C6-O8-C9 -178°; C6-O8-C9-F10 -83° | 0.00
2: C1-S2-C5-C6 67°; S2-C5-C6-O7 -76°; C5-C6-O8-C9 -177°; C6-O8-C9-F10 80° | 3.83
3: C1-S2-C5-C6 -83°; S2-C5-C6-O7 -116°; C5-C6-O8-C9 179°; C6-O8-C9-F10 -85° | 5.74
4: C1-S2-C5-C6 -71°; S2-C5-C6-O7 70°; C5-C6-O8-C9 177°; C6-O8-C9-F10 175° | 7.13
5: C1-S2-C5-C6 -81°; S2-C5-C6-O7 -113°; C5-C6-O8-C9 -176°; C6-O8-C9-F10 177° | 10.37

17
CS(=O)(=O)CC(=O)OCF conformer 1, 0.00 kJ/mol
C -1.04 -0.49 -2.25
S -0.87 -1.44 -0.77
O -1.86 -1.01 0.17
O -0.74 -2.82 -1.12
C 0.73 -0.93 -0.12
C 0.66 0.46 0.42
O 0.53 1.45 -0.25
O 0.73 0.46 1.77
C 0.62 1.72 2.38
F 1.84 2.33 2.36
H -0.27 -0.80 -2.95
H -2.03 -0.73 -2.63
H -0.96 0.57 -2.01
H 1.46 -1.00 -0.92
H 0.95 -1.66 0.65
H 0.35 1.53 3.41
H -0.09 2.35 1.85

17
CS(=O)(=O)CC(=O)OCF conformer 2, 3.83 kJ/mol
C 0.13 -2.23 1.02
S -1.25 -1.24 0.53
O -2.35 -1.53 1.40
O -1.40 -1.34 -0.89
C -0.74 0.43 0.91
C 0.40 0.87 0.03
O 1.54 0.51 0.18
O -0.02 1.72 -0.93
C 0.98 2.13 -1.84
F 1.17 1.16 -2.77
H 1.01 -1.92 0.47
H -0.15 -3.25 0.77
H 0.27 -2.13 2.09
H -1.63 1.03 0.74
H -0.45 0.46 1.95
H 0.58 3.01 -2.33
H 1.91 2.31 -1.32

17
CS(=O)(=O)CC(=O)OCF conformer 3, 5.74 kJ/mol
C 0.28 2.09 -0.57
S -0.70 0.91 -1.44
O 0.17 0.09 -2.22
O -1.79 1.61 -2.06
C -1.42 -0.12 -0.16
C -0.50 -1.21 0.31
O -0.71 -2.38 0.19
O 0.60 -0.69 0.91
C 1.52 -1.63 1.40
F 1.13 -2.00 2.65
H -0.37 2.70 0.05
H 0.75 2.70 -1.34
H 1.03 1.57 0.02
H -1.72 0.53 0.66
H -2.29 -0.56 -0.63
H 1.55 -2.51 0.77
H 2.48 -1.12 1.47

17
CS(=O)(=O)CC(=O)OCF conformer 4, 7.13 kJ/mol
C -0.25 -2.48 -0.33
S 0.78 -1.27 -1.08
O 0.01 -0.54 -2.03
O 2.02 -1.89 -1.45
C 1.17 -0.14 0.26
C -0.04 0.67 0.63
O -1.01 0.23 1.19
O 0.09 1.95 0.26
C -1.06 2.74 0.52
F -0.70 4.00 0.17
H -1.11 -1.99 0.12
H -0.55 -3.14 -1.13
H 0.33 -3.02 0.42
H 1.52 -0.73 1.11
H 1.98 0.48 -0.13
H -1.30 2.71 1.58
H -1.88 2.41 -0.10

## OB(O)CCO[C@H]1OC[C@]2(CC[C@H]3CCCCCN3)CC[C@H]12

1: H23-O1-B2-O3 177°; O1-B2-O3-H24 179°; O1-B2-C4-C5 -26°; B2-C4-C5-O6 56°; C4-C5-O6-C7 -179°; hydrogen bond O1-H···O6 1.93 Å | 0.00
2: H23-O1-B2-O3 0°; O1-B2-O3-H24 -180°; O1-B2-C4-C5 7°; B2-C4-C5-O6 -178°; C4-C5-O6-C7 177° | 10.84
3: H23-O1-B2-O3 -178°; O1-B2-O3-H24 -179°; O1-B2-C4-C5 31°; B2-C4-C5-O6 -57°; C4-C5-O6-C7 174°; hydrogen bond O1-H···O6 1.94 Å | 20.99
4: H23-O1-B2-O3 179°; O1-B2-O3-H24 179°; O1-B2-C4-C5 119°; B2-C4-C5-O6 167°; C4-C5-O6-C7 65° | 28.39
5: H23-O1-B2-O3 -179°; O1-B2-O3-H24 -180°; O1-B2-C4-C5 -178°; B2-C4-C5-O6 -176°; C4-C5-O6-C7 -95° | 30.33

## OB(O)CCO[C@H]1OC[C@]2(CC[C@@H]3CCCCCN3)CC[C@H]12

1: H23-O1-B2-O3 -178°; O1-B2-O3-H24 2°; O1-B2-C4-C5 28°; B2-C4-C5-O6 -55°; C4-C5-O6-C7 -178°; hydrogen bond O1-H···O6 1.91 Å | 0.00
2: H23-O1-B2-O3 -176°; O1-B2-O3-H24 -179°; O1-B2-C4-C5 22°; B2-C4-C5-O6 -52°; C4-C5-O6-C7 -93°; hydrogen bond O1-H···O6 1.94 Å | 0.12
3: H23-O1-B2-O3 180°; O1-B2-O3-H24 0°; O1-B2-C4-C5 177°; B2-C4-C5-O6 172°; C4-C5-O6-C7 75° | 6.09
4: H23-O1-B2-O3 180°; O1-B2-O3-H24 173°; O1-B2-C4-C5 -172°; B2-C4-C5-O6 65°; C4-C5-O6-C7 -144°; hydrogen bond O3-H···O8 1.97 Å | 8.56
5: H23-O1-B2-O3 -4°; O1-B2-O3-H24 -1°; O1-B2-C4-C5 -56°; B2-C4-C5-O6 -53°; C4-C5-O6-C7 -101° | 9.92

## CC(C)/C=C\C(=O)OCC(C)C

1: C1-C2-C4-C5 130°; C4-C5-C6-O7 9°; C5-C6-O8-C9 179°; C6-O8-C9-C10 -83°; O8-C9-C10-C11 179° | 0.00
2: C1-C2-C4-C5 -91°; C4-C5-C6-O7 5°; C5-C6-O8-C9 -179°; C6-O8-C9-C10 83°; O8-C9-C10-C11 59° | 0.06
3: C1-C2-C4-C5 110°; C4-C5-C6-O7 -8°; C5-C6-O8-C9 180°; C6-O8-C9-C10 -180°; O8-C9-C10-C11 -176° | 0.25
4: C1-C2-C4-C5 -130°; C4-C5-C6-O7 -9°; C5-C6-O8-C9 180°; C6-O8-C9-C10 179°; O8-C9-C10-C11 -63° | 1.44
5: C1-C2-C4-C5 -105°; C4-C5-C6-O7 10°; C5-C6-O8-C9 179°; C6-O8-C9-C10 -105°; O8-C9-C10-C11 64° | 1.80